Tautomers (calculated, isolated molecules, 298.15 K, ±3 kJ/mol)

tautomer A	tautomer B	ΔH (A to B) (kJ/mol)	ΔG (A to B) (kJ/mol)	B at equilibrium (%)
N#Cc1ccc(CNC(=O)CN)cc1	N#Cc1ccc(CN=C(O)CN)cc1	53	53	<1
N#Cc1ccc(CNC(=O)CN)cc1	N#Cc1ccc(CNC(O)=CN)cc1	91	93	<1
N#Cc1ccc(CNC(=O)CN)cc1	N#Cc1ccc(CNC(O)C=N)cc1	97	99	<1